Computed reaction enthalpies from bond strengths (gas phase, 298.15 K, bond dissociation enthalpies in kcal/mol, machine-learned potential, ±0.5 kcal/mol)

COC(=O)C1CCC(C)CC1 + F -> CC1CCC(F)CC1 + COC=O: ΔH 14.3 kcal/mol
  broken: C-C in COC(=O)C1CCC(C)CC1 92.9, F-H in F 136.3
  formed: C-F in CC1CCC(F)CC1 115.5, C-H in COC=O 99.4